Isomers, calculated (gas phase, 298.15 K):

C13H20ClF3N2O (±0.3 kcal/mol):

isomer: enthalpy above the lowest of these (kcal/mol)
O=C(CC(F)(F)F)N[C@@]1(NC2CCCC2)CC[C@@H](Cl)C1: 0.0
O=C(CC(F)(F)F)N[C@@]1(NC2CCCC2)CC[C@H](Cl)C1: 3.1

C10H14FN5O3 (±0.3 kcal/mol):

CC[C@@H]1CC[C@@H]([N+](=O)[O-])O[C@@]1(F)/N=N/c1ncc[nH]1: 0.0
CC[C@@H]1CC[C@H]([N+](=O)[O-])O[C@@]1(F)/N=N/c1ncc[nH]1: 0.1

C8H12F2 (±0.2 kcal/mol):

C=C(/C=C/C(C)C)C(F)F: 0.0
C=C(/C=C\C(C)C)C(F)F: 2.6

C8H13NO2 (±0.5 kcal/mol):

C=C[C@@H](C=O)N/C=C\CCO: 42.4
C=CC[C@@H]1C(=O)N[C@H]1CCO: 24.1
C=CCC[C@@](O)(C#N)COC: 36.7
C=C(C)/C=C(\O)CNC(C)=O: 7.6
COC(=O)CCCCCC#N: 0.0
O[C@@H]1N[C@@H]2CC[C@@]23CCO[C@@H]13: 26.3
C=C[C@@H]1COC(=O)[C@H]1N(C)C: 23.7
C=C(C)/C=C/[C@@H](O)NC(C)=O: 9.2
N/C(O)=C/C(=O)CC1CCC1: 9.1
C=CCC/C(O)=C/NC(C)=O: 11.5
CC#CN[C@@H](C(=O)O)C(C)C: 31.2
NCCC(=O)C(=O)CC1CC1: 30.7

C6H10BrNO2 (±0.2 kcal/mol):

CC(=O)OCN(C)/C=C\Br: 2.7
CC(=O)OCN(C)/C=C/Br: 0.0

C10H17NO4 (±0.7 kcal/mol):

COC(=O)N1CC[C@@H]1[C@](C)(CO)CC=O: 41.5
CC(C)(C)[C@@]1(C(=O)O)C[C@@H](/C=N/O)CO1: 52.2
COC(=O)[C@@H]1CC[C@](C)(COC(N)=O)C1: 0.0